Isomers of C10H17NO2 (calculated, gas phase, 298.15 K, machine-learned potential, ±1 kJ/mol):

| isomer | ΔH relative to the lowest isomer listed (kJ/mol) |
| --- | --- |
| COC(=O)[C@@H]1CCC[C@H](C2CC2)N1 | 0.0 |
| COC(=O)[C@@H]1CCC[C@@H](C2CC2)N1 | 10.3 |